Electron affinities of radicals, calculated (gas phase, 298.15 K, from a machine-learned potential, ±0.5 kcal/mol):

radical	anion	electron affinity (kcal/mol)
[NH]CC(CCF)Cc1ccccc1	[NH-]CC(CCF)Cc1ccccc1	27.3
NC(=O)[CH]NC[N+](=O)[O-]	NC(=O)[CH-]NC[N+](=O)[O-]	38.8
N#C[CH]C1CCC(OC(F)(F)F)CC1	N#C[CH-]C1CCC(OC(F)(F)F)CC1	40.3
[CH2]C(=O)ON1CCC([N+](=O)[O-])C1	[CH2-]C(=O)ON1CCC([N+](=O)[O-])C1	49.8
COC(=O)[CH]c1cccc(C(=O)N=[N+]=[N-])c1	COC(=O)[CH-]c1cccc(C(=O)N=[N+]=[N-])c1	54.6
CP(C)[C]1C(=O)NC(=O)C1CF	CP(C)[C-]1C(=O)NC(=O)C1CF	58.6
C1=NC2=C([N]1)SCSC2	c1nc2c([n-]1)SCSC2	60.2
CP(C)C1[C](CF)C(=O)NC1=O	CP(C)C1C(=O)NC(=O)[C-]1CF	60.7
[NH]C(=O)CNC[N+](=O)[O-]	[NH-]C(=O)CNC[N+](=O)[O-]	78.2
[C]#Cc1ccc(C(F)(F)F)nn1	[C-]#Cc1ccc(C(F)(F)F)nn1	91.8
CP(C)C1C(=O)[N]C(=O)C1CF	CP(C)C1C(=O)[N-]C(=O)C1CF	94.9